## Interaction energies, calculated (isolated molecules, molecules kept rigid in the shapes that they have in contact, zero with the same shapes far apart, ±0.4 kJ/mol)

### Clc1ccccc1 and O=c1cccc[nH]1, Cl···C

distance (Å): interaction energy (kJ/mol)
3.31: -11.7
3.51: -22.8
3.71: -25.3
3.91: -23.9
4.11: -21.0
4.41: -16.2
4.71: -12.1
5.21: -7.3
5.71: -4.4
6.71: -2.0
7.71: -1.0
9.71: -0.3

### N#CNC(=O)O and CCl, H···Cl

1.83: -9.1
2.03: -27.7
2.23: -31.6
2.43: -29.6
2.63: -25.5
2.93: -19.3
3.23: -14.3
3.73: -8.8
4.23: -5.7
5.23: -2.8
6.23: -1.6
8.23: -0.7

### C=CCCO[SiH3] and CC(=O)O, O···H

1.36: -9.1
1.56: -36.0
1.76: -41.6
1.96: -38.7
2.16: -33.1
2.46: -24.5
2.76: -17.7
3.26: -10.2
3.76: -6.1
4.76: -2.4
5.76: -1.1
7.76: -0.4

### C/N=C/Cl and Cc1ccccc1, Cl···C

3.30: -9.6
3.50: -17.8
3.70: -19.6
3.90: -18.6
4.10: -16.4
4.40: -12.7
4.70: -9.6
5.20: -6.0
5.70: -3.8
6.70: -1.7
7.70: -0.9
9.70: -0.3